**Geometry of NC[C@@H]1NCO[C@@H]2OCSCC[C@H]21, C8H16N2O2S, computed (isolated molecules, Å, at the energy minimum)**

Rotational constants (GHz): 1.026, 0.590, 0.449

29
NC[C@@H]1NCO[C@@H]2OCSCC[C@H]21 C8H16N2O2S
N 0.8251 -2.4425 -1.2323
C 1.7932 -1.3614 -1.0447
C 1.3718 -0.4722 0.1168
N 1.4030 -1.2656 1.3387
C 0.9099 -0.5329 2.4612
O -0.3905 0.0237 2.2681
C -0.3863 0.9201 1.1822
O -1.6368 1.5481 1.1506
C -2.6827 0.7798 0.6259
S -2.8226 0.9371 -1.2144
C -1.3159 1.8855 -1.5212
C -0.0265 1.0867 -1.3361
C -0.0040 0.1878 -0.1025
H 0.0106 -2.1166 -1.7359
H 1.2290 -3.1862 -1.7831
H 1.9507 -0.7537 -1.9403
H 2.7489 -1.8100 -0.7780
H 2.1194 0.3237 0.2214
H 0.8538 -2.1041 1.1850
H 1.6064 0.2851 2.6768
H 0.8292 -1.1802 3.3285
H 0.3271 1.7313 1.3815
H -3.6020 1.1687 1.0513
H -2.5729 -0.2719 0.8852
H -1.3349 2.7622 -0.8801
H -1.4086 2.2246 -2.5524
H 0.8147 1.7874 -1.2992
H 0.1232 0.4618 -2.2182
H -0.7325 -0.6161 -0.2347